Relaxed molecules: calculated positions (Å); atoms in the order of the SMILES, hydrogens last

**COC(=O)[C@H](N)Cc1ccc(N)cc1**

Angles: C1–O2–C3 114°, O2–C3–O4 123°, O2–C3–C5 111°, O4–C3–C5 125°, C3–C5–N6 113°, C3–C5–C7 111°, N6–C5–C7 110°, C5–C7–C8 113°, C7–C8–C9 121°, C7–C8–C14 121°, C9–C8–C14 118°, C8–C9–C10 121°, C9–C10–C11 121°, C10–C11–N12 121°, C10–C11–C13 118°, N12–C11–C13 121°, C11–C13–C14 121°, C8–C14–C13 121°

C5 [C@H]: H18, N6, C7 anticlockwise seen from C3

28
COC(=O)[C@H](N)Cc1ccc(N)cc1
C 0.025 -3.668 -0.467
O 0.849 -2.564 -0.855
C 1.275 -1.804 0.170
O 1.007 -2.033 1.321
C 2.144 -0.651 -0.316
N 2.683 0.147 0.765
C 1.365 0.239 -1.300
C 0.154 0.878 -0.678
C -1.079 0.225 -0.669
C -2.191 0.788 -0.060
C -2.102 2.032 0.567
N -3.235 2.631 1.126
C -0.876 2.697 0.555
C 0.232 2.125 -0.058
H 0.570 -4.332 0.198
H -0.867 -3.312 0.042
H -0.235 -4.177 -1.388
H 2.974 -1.101 -0.866
H 3.161 -0.454 1.424
H 1.914 0.557 1.284
H 2.056 1.006 -1.647
H 1.069 -0.365 -2.158
H -1.174 -0.737 -1.157
H -3.140 0.267 -0.076
H -3.029 3.302 1.846
H -3.934 1.974 1.434
H -0.792 3.671 1.021
H 1.174 2.658 -0.056

**CO[C@H]1CC[C@@H](C2CCC2)C1=O**

Angles: C1–O2–C3 113°, O2–C3–C4 107°, O2–C3–C11 107°, C4–C3–C11 103°, C3–C4–C5 104°, C4–C5–C6 104°, C5–C6–C7 118°, C5–C6–C11 104°, C7–C6–C11 111°, C6–C7–C8 120°, C6–C7–C10 120°, C8–C7–C10 88°, C7–C8–C9 88°, C8–C9–C10 88°, C7–C10–C9 88°, C3–C11–C6 109°, C3–C11–O12 126°, C6–C11–O12 126°

C6 [C@@H]: H21, C7, C11 clockwise seen from C5

28
CO[C@H]1CC[C@@H](C2CCC2)C1=O
C -1.275 -1.099 2.695
O -1.694 -0.503 1.479
C -1.659 -1.401 0.379
C -2.249 -0.680 -0.814
C -1.130 0.278 -1.253
C 0.158 -0.535 -1.078
C 1.421 0.222 -0.710
C 1.457 1.087 0.570
C 2.367 2.075 -0.192
C 1.835 1.475 -1.512
C -0.188 -1.572 -0.014
O 0.582 -2.364 0.475
H -1.377 -0.338 3.463
H -0.238 -1.434 2.645
H -1.910 -1.954 2.941
H -2.134 -2.351 0.638
H -3.178 -0.177 -0.559
H -2.452 -1.409 -1.602
H -1.264 0.631 -2.273
H -1.123 1.147 -0.595
H 0.347 -1.106 -1.994
H 2.252 -0.485 -0.677
H 1.842 0.624 1.476
H 0.483 1.528 0.785
H 2.217 3.140 -0.022
H 3.420 1.836 -0.046
H 2.529 1.345 -2.341
H 0.959 2.022 -1.861

**C[C@H]1C(=O)N[C@@H]1CC(=O)O**

Angles: C1–C2–C3 115°, C1–C2–C6 118°, C3–C2–C6 85°, C2–C3–O4 135°, C2–C3–N5 92°, O4–C3–N5 133°, C3–N5–C6 95°, C2–C6–N5 88°, C2–C6–C7 117°, N5–C6–C7 114°, C6–C7–C8 112°, C7–C8–O9 125°, C7–C8–O10 112°, O9–C8–O10 123°

19
C[C@H]1C(=O)N[C@@H]1CC(=O)O
C 1.832 -1.168 1.478
C 1.086 0.024 0.920
C 1.835 0.801 -0.179
O 2.903 1.346 -0.264
N 0.813 0.600 -1.068
C 0.016 -0.239 -0.173
C -1.377 0.284 0.090
C -2.210 0.286 -1.161
O -1.817 -0.020 -2.258
O -3.472 0.689 -0.925
H 2.706 -0.834 2.034
H 1.201 -1.751 2.147
H 2.175 -1.817 0.674
H 0.725 0.683 1.710
H 0.752 0.726 -2.065
H -0.016 -1.282 -0.492
H -1.335 1.308 0.464
H -1.889 -0.313 0.846
H -3.927 0.679 -1.777